**Calculated tautomers (gas phase, 298.15 K, machine-learned potential, ±0.018 eV)**

| tautomer A | tautomer B | ΔH (A to B) (eV) | ΔG (A to B) (eV) | B at equilibrium (%) |
| --- | --- | --- | --- | --- |
| COc1n[nH]c(C#N)n1 | COc1nnc(C#N)[nH]1 | 0.177 | 0.168 | <1 |
| COc1n[nH]c(C#N)n1 | COc1nc(C#N)n[nH]1 | -0.136 | -0.142 | >99 |